Calculated bond lengths and angles (gas phase, atoms numbered as in the SMILES, hydrogens last)

C#C[C@H]1C[C@H](C#Cc2cnno2)[C@@H](Cl)[C@H]1C#CCl:

bond,length (Å)
C1#C2,1.205
C2-C3,1.455
C3-C4,1.545
C4-C5,1.554
C5-C6,1.455
C6#C7,1.208
C7-C8,1.411
C8:C9,1.359
C9:N10,1.372
N10:N11,1.256
N11:O12,1.425
C5-C13,1.539
C13-Cl14,1.770
C13-C15,1.532
C15-C16,1.460
C16#C17,1.205
C17-Cl18,1.636
C15-C3,1.548
O12:C8,1.341
C1-H19,1.062
C3-H20,1.093
C4-H21,1.086
C4-H22,1.087
C5-H23,1.090
C9-H24,1.072
C13-H25,1.088
C15-H26,1.089

angle,value (degrees)
C1-C2-C3,179.4
C2-C3-C4,114.0
C2-C3-C15,114.8
C4-C3-C15,103.8
C3-C4-C5,105.4
C4-C5-C6,114.1
C4-C5-C13,104.4
C6-C5-C13,112.5
C5-C6-C7,178.6
C6-C7-C8,178.9
C7-C8-C9,132.7
C7-C8-O12,119.1
C9-C8-O12,108.2
C8-C9-N10,106.8

C#C[C@H]1C[C@](C#N)([C@H](N)OC(F)(F)F)C[C@@H](C)N1:

bond,length (Å)
C1#C2,1.205
C2-C3,1.464
C3-C4,1.537
C4-C5,1.541
C5-C6,1.473
C6#N7,1.156
C5-C8,1.543
C8-N9,1.413
C8-O10,1.467
O10-C11,1.335
C11-F12,1.320
C11-F13,1.341
C11-F14,1.340
C5-C15,1.547
C15-C16,1.533
C16-C17,1.517
C16-N18,1.460
N18-C3,1.459
C1-H19,1.062
C3-H20,1.091
C4-H21,1.092
C4-H22,1.090
C8-H23,1.089
N9-H24,1.009
N9-H25,1.009
C15-H26,1.093
C15-H27,1.092
C16-H28,1.089
C17-H29,1.089
C17-H30,1.092
C17-H31,1.088
N18-H32,1.016

angle,value (degrees)
C1-C2-C3,177.4
C2-C3-C4,109.0
C2-C3-N18,109.9
C4-C3-N18,112.8
C3-C4-C5,113.0
C4-C5-C6,107.8
C4-C5-C8,114.3
C4-C5-C15,110.1
C6-C5-C8,104.8
C6-C5-C15,106.9
C8-C5-C15,112.5
C5-C6-N7,177.0
C5-C8-N9,112.4
C5-C8-O10,107.0

C#C[C@H]1C[C@@](C#N)([C@H](N)OC(F)(F)F)C[C@H](C)N1:

bond,length (Å)
C1#C2,1.205
C2-C3,1.463
C3-C4,1.526
C4-C5,1.538
C5-C6,1.473
C6#N7,1.157
C5-C8,1.538
C8-N9,1.413
C8-O10,1.467
O10-C11,1.333
C11-F12,1.344
C11-F13,1.319
C11-F14,1.341
C5-C15,1.539
C15-C16,1.529
C16-C17,1.529
C16-N18,1.464
N18-C3,1.462
C1-H19,1.062
C3-H20,1.099
C4-H21,1.091
C4-H22,1.087
C8-H23,1.089
N9-H24,1.009
N9-H25,1.012
C15-H26,1.092
C15-H27,1.088
C16-H28,1.092
C17-H29,1.087
C17-H30,1.090
C17-H31,1.090
N18-H32,1.012

angle,value (degrees)
C1-C2-C3,179.9
C2-C3-C4,110.5
C2-C3-N18,109.6
C4-C3-N18,108.4
C3-C4-C5,110.8
C4-C5-C6,109.2
C4-C5-C8,108.7
C4-C5-C15,109.9
C6-C5-C8,107.2
C6-C5-C15,111.7
C8-C5-C15,110.0
C5-C6-N7,176.9
C5-C8-N9,112.1
C5-C8-O10,105.8

C#C[C@H]1C[C@H](C#N)[C@H](/N=N/Cc2cncnn2)[C@@H](N)N1:

bond,length (Å)
C1#C2,1.205
C2-C3,1.462
C3-C4,1.535
C4-C5,1.532
C5-C6,1.470
C6#N7,1.157
C5-C8,1.536
C8-N9,1.475
N9=N10,1.239
N10-C11,1.469
C11-C12,1.501
C12:C13,1.401
C13:N14,1.321
N14:C15,1.340
C15:N16,1.327
N16:N17,1.333
C8-C18,1.524
C18-N19,1.447
C18-N20,1.451
N20-C3,1.461
N17:C12,1.328
C1-H21,1.062
C3-H22,1.095
C4-H23,1.091
C4-H24,1.089
C5-H25,1.091
C8-H26,1.092
C11-H27,1.088
C11-H28,1.091
C13-H29,1.084
C15-H30,1.080
C18-H31,1.099
N19-H32,1.012
N19-H33,1.012
N20-H34,1.015

angle,value (degrees)
C1-C2-C3,177.8
C2-C3-C4,110.1
C2-C3-N20,109.9
C4-C3-N20,112.9
C3-C4-C5,110.7
C4-C5-C6,110.9
C4-C5-C8,110.0
C6-C5-C8,110.7
C5-C6-N7,179.7
C5-C8-N9,109.7
C5-C8-C18,110.9
N9-C8-C18,108.9
C8-N9-N10,112.0
N9-N10-C11,112.4

C#C[C@H]1C[C@](C(=C)/C=C/NN)(C(=O)O)[C@]1(C=C)NO:

bond,length (Å)
C1#C2,1.206
C2-C3,1.450
C3-C4,1.542
C4-C5,1.558
C5-C6,1.510
C6=C7,1.346
C6-C8,1.462
C8=C9,1.345
C9-N10,1.375
N10-N11,1.407
C5-C12,1.528
C12=O13,1.205
C12-O14,1.339
C5-C15,1.599
C15-C16,1.499
C16=C17,1.330
C15-N18,1.443
N18-O19,1.441
C15-C3,1.565
C1-H20,1.062
C3-H21,1.089
C4-H22,1.087
C4-H23,1.087
C7-H24,1.081
C7-H25,1.081
C8-H26,1.081
C9-H27,1.084
N10-H28,1.005
N11-H29,1.012
N11-H30,1.017
O14-H31,0.968
C16-H32,1.084
C17-H33,1.080
C17-H34,1.081
N18-H35,1.015
O19-H36,0.960

angle,value (degrees)
C1-C2-C3,178.6
C2-C3-C4,118.2
C2-C3-C15,119.2
C4-C3-C15,89.0
C3-C4-C5,89.8
C4-C5-C6,117.9
C4-C5-C12,107.1
C4-C5-C15,87.3
C6-C5-C12,111.2
C6-C5-C15,118.8
C12-C5-C15,112.3
C5-C6-C7,120.3
C5-C6-C8,115.1
C7-C6-C8,124.5

C#C[C@H]1C[C@](C(=C)/C=C\NN)(C(=O)O)[C@]1(C=C)NO:

bond,length (Å)
C1#C2,1.206
C2-C3,1.450
C3-C4,1.545
C4-C5,1.557
C5-C6,1.507
C6=C7,1.339
C6-C8,1.467
C8=C9,1.349
C9-N10,1.381
N10-N11,1.413
C5-C12,1.516
C12=O13,1.207
C12-O14,1.349
C5-C15,1.587
C15-C16,1.503
C16=C17,1.331
C15-N18,1.447
N18-O19,1.440
C15-C3,1.568
C1-H20,1.061
C3-H21,1.089
C4-H22,1.087
C4-H23,1.087
C7-H24,1.080
C7-H25,1.082
C8-H26,1.084
C9-H27,1.083
N10-H28,1.004
N11-H29,1.013
N11-H30,1.016
O14-H31,0.967
C16-H32,1.083
C17-H33,1.082
C17-H34,1.080
N18-H35,1.013
O19-H36,0.960

angle,value (degrees)
C1-C2-C3,177.7
C2-C3-C4,117.5
C2-C3-C15,119.6
C4-C3-C15,88.2
C3-C4-C5,89.6
C4-C5-C6,120.7
C4-C5-C12,106.1
C4-C5-C15,87.1
C6-C5-C12,110.8
C6-C5-C15,116.4
C12-C5-C15,113.7
C5-C6-C7,122.2
C5-C6-C8,114.0
C7-C6-C8,123.7